A relaxed molecule, calculated positions (Å). Atoms in the order of the SMILES, hydrogens last

atom x y z
C1 -0.326 1.785 -2.568
C2 -0.290 1.825 -1.364
C3 -0.232 1.833 0.097
C4 0.293 0.514 0.668
C5 -0.461 -0.707 0.200
C6 -0.074 -1.937 0.975
O7 0.393 -1.937 2.084
O8 -0.354 -3.063 0.298
N9 1.757 0.471 0.343
O10 2.119 -0.560 -0.161
H11 -0.355 1.765 -3.628
H12 -1.226 2.024 0.503
H13 0.419 2.640 0.431
H14 0.281 0.580 1.758
H15 -1.531 -0.552 0.354
H16 -0.310 -0.882 -0.863
H17 -0.098 -3.796 0.872

Bonds of each atom but hydrogen, with their lengths:
C1: C2 1.205, H11 1.061
C2: C1 1.205, C3 1.462
C3: C2 1.462, C4 1.530, H12 1.091, H13 1.089
C4: C3 1.530, C5 1.509, N9 1.500, H14 1.092
C5: C4 1.509, C6 1.504, H15 1.092, H16 1.088
C6: C5 1.504, O7 1.203, O8 1.343
O7: C6 1.203
O8: C6 1.343, H17 0.966
N9: C4 1.500, O10 1.203
O10: N9 1.203

Double bonds: C6=O7, N9=O10
Triple bond: C1#C2

SMILES: C#CC[C@@H](CC(=O)O)N=O